## Calculated reaction thermochemistry (isolated molecules, 298.15 K, ±0.03 eV)

reaction	type	heat of reaction (eV)	ΔG (eV)	log10 K
CCCC(C)(C)C(=O)OC + C ⇌ CC + CCC(C)(C)C(=O)OC	exchange of groups with methane	0.117	0.084	-1.4
CCCC(C)(C)C(=O)OC + C ⇌ CCCC(C)(C)C + COC=O	exchange of groups with methane	0.399	0.310	-5.2